# Conformers of CNc1[nH]nnc1C(C)=O (computed, isolated molecules, atoms numbered as in the SMILES, hydrogens last, machine-learned potential, ±0.004 eV)

conformer	shape	ΔE (eV)
1	C1-N2-C3-N4 -15°; N6-C7-C8-C9 -1°; hydrogen bond N2-H···O10 2.14 Å	0.000
2	C1-N2-C3-N4 -139°; N6-C7-C8-C9 7°	0.271